Geometry, computed (gas phase, Å, at the energy minimum)

28
C10H12N2O3S
C 2.381 1.067 -1.868
C 1.706 -0.963 -2.627
H 0.093 1.844 1.020
O -2.325 -0.571 2.876
S -1.071 -0.823 2.232
H -1.759 1.543 -1.369
C -0.337 -2.250 2.964
H -1.045 -3.074 2.922
H 0.587 -2.486 2.444
H 3.164 1.808 -1.781
H -0.134 -1.981 3.997
O -0.070 0.211 2.194
H -2.078 -2.165 0.591
C -1.387 -1.324 0.545
C 0.107 0.407 -1.462
H -0.431 -1.639 0.131
H 1.959 -1.872 -3.157
N 0.271 2.694 0.504
H 0.257 3.564 1.006
C -1.275 0.648 -0.997
H -2.977 0.125 0.096
C 1.127 1.353 -1.324
N 2.688 -0.066 -2.496
C 0.974 2.687 -0.653
O 1.464 3.687 -1.148
H -0.345 -1.512 -2.325
C 0.421 -0.769 -2.146
C -1.964 -0.144 -0.170
SMILES: CS(=O)(=O)C/C=C\c1ccncc1C(N)=O

30
C12H16O2
C 1.759 -1.685 0.702
H -0.929 -0.157 -2.952
H -1.856 2.440 -0.767
C 0.729 0.611 0.787
H 0.707 3.351 0.635
C -0.208 1.530 1.262
C 0.797 -0.686 1.288
C -0.288 2.903 0.654
O 1.417 -0.799 -2.055
C -0.852 2.865 -0.766
H -0.226 2.249 -1.411
H 1.786 -3.278 -0.763
H -0.912 3.541 1.281
H 2.116 -2.360 1.480
H -1.696 -0.456 3.579
C -0.893 -1.214 -3.204
H -0.902 3.865 -1.195
H -0.196 -1.362 -4.025
C 1.095 -2.517 -0.397
H 1.413 0.903 -0.001
H 2.623 -1.172 0.281
O -0.489 -1.981 -2.064
C -0.088 -1.064 2.300
H -1.811 1.833 2.653
C -1.082 1.131 2.270
C -1.019 -0.159 2.791
H -0.041 -2.067 2.705
H 0.206 -3.021 -0.025
C 0.720 -1.662 -1.580
H -1.879 -1.581 -3.465
SMILES: CCc1cccc(CCC(=O)OC)c1

23
C7H14OS
H -0.485 -1.529 -1.466
H -1.290 -3.239 1.483
C -1.037 -2.055 -0.686
H -0.238 0.501 1.890
H -1.953 -2.449 -1.125
H -1.066 2.471 0.564
H 0.563 0.465 -1.056
C -0.532 2.205 -0.349
H 0.744 -0.751 1.145
H 1.045 3.113 -1.567
H 1.578 2.136 1.289
H 0.734 -2.814 0.282
C -0.216 -3.194 -0.107
C -0.044 -0.021 0.952
S -1.591 -0.884 0.578
C 1.531 1.940 0.217
C 0.751 3.050 -0.521
H 2.525 1.683 -0.142
H -1.240 2.166 -1.172
C 0.367 0.972 -0.109
H 0.761 4.047 -0.090
H 0.014 -3.910 -0.896
O -0.921 -3.902 0.888
SMILES: OCCSCC1CCC1

33
C13H13NO5S
C 0.416 2.342 -2.256
C 2.272 1.047 2.069
C -0.635 -1.527 0.361
C 0.575 -1.028 1.109
C 1.477 -0.296 0.119
H 0.988 3.266 -4.200
O 1.489 0.244 2.936
H 3.338 -0.566 1.137
C -2.996 -1.491 0.406
C 1.117 2.571 -3.391
H 2.953 0.216 -2.304
H -5.666 -2.641 -1.444
H -4.263 -0.552 1.885
H 1.703 1.934 1.773
N -5.295 -1.542 0.304
C -4.953 -2.212 -0.758
H 1.116 -1.914 1.451
H 3.264 0.905 0.162
O -1.790 -1.145 0.956
C 0.279 -0.145 2.319
O 0.671 0.754 -0.423
S -3.264 -2.398 -1.036
C -4.177 -1.125 0.977
O 2.179 1.737 -3.489
H 1.755 -0.978 -0.687
H -0.295 0.734 2.012
C 2.164 0.939 -2.379
H -0.293 -0.690 3.065
H 3.138 1.364 2.645
O -0.593 -2.188 -0.639
H -0.471 2.846 -1.918
C 2.696 0.265 0.837
C 1.101 1.273 -1.598
SMILES: O=C(Oc1cncs1)[C@@H]1COCC[C@@H]1Oc1ccoc1

33
C13H13NO5S
H -1.629 -1.488 1.618
O -0.812 -0.213 -1.980
C -0.419 0.173 -3.217
C 0.124 0.578 1.488
H -0.753 0.654 -6.445
H 1.444 -3.131 -0.390
C -1.115 -1.441 0.662
C 0.141 0.021 -0.940
H 2.004 -0.749 -0.238
C 0.736 0.759 -3.637
N -0.168 1.665 6.014
C -0.824 1.129 4.938
H -1.841 0.783 5.031
C -0.671 -0.011 0.352
S 1.486 1.721 4.036
C 1.040 2.009 5.675
C 1.223 -1.053 -0.934
C -0.542 0.539 -5.398
H 1.745 2.456 6.358
O 0.665 0.988 -4.984
H 0.578 1.012 -1.075
C -1.254 0.026 -4.368
O 1.235 1.029 1.425
H -2.242 -0.396 -4.399
H 1.646 1.057 -3.152
H -1.795 -1.772 -0.129
H -0.055 -2.763 -1.262
C 0.654 -2.396 -0.512
O -0.608 0.561 2.629
H 1.665 -1.133 -1.928
H -1.561 0.611 0.225
C -0.095 1.077 3.790
O -0.002 -2.302 0.746
SMILES: O=C(Oc1cncs1)[C@@H]1COCC[C@H]1Oc1ccoc1

41
C15H19NO5S
H 1.205 -3.716 -3.063
H -0.463 -1.061 1.201
C -0.298 0.859 -0.760
H -4.354 -1.319 -1.370
H 1.691 1.515 3.031
C 0.666 1.365 3.382
H 1.225 0.763 0.708
C -0.226 2.426 2.750
C 0.164 -0.417 -1.430
C -3.764 -1.769 0.358
C 0.176 -0.040 2.997
H 3.890 -0.021 -3.484
H 1.019 -0.733 2.995
H 0.742 3.025 0.909
H -1.979 1.258 -1.673
H 0.692 1.471 4.467
O -2.467 -1.804 -0.194
C -2.178 -1.419 -1.451
H -1.263 2.232 3.034
O -3.875 -2.003 1.513
O -4.735 -1.480 -0.477
H 4.795 1.022 -2.373
H 4.535 -0.676 -1.949
H -0.527 -0.405 3.746
C 0.150 0.962 0.701
C -0.699 -1.474 -1.710
H 0.150 1.700 -1.303
C 1.882 -1.783 -2.422
O -1.715 0.973 -0.795
H 0.020 3.420 3.123
C -0.510 -0.058 1.623
C 1.505 -0.580 -1.830
H -0.995 2.789 0.764
H -1.569 0.183 1.723
H 2.897 -1.964 -2.739
O -2.992 -1.164 -2.308
C 0.928 -2.773 -2.612
S 2.620 0.752 -1.584
N -0.351 -2.632 -2.281
C 4.097 0.190 -2.438
C -0.090 2.389 1.223
SMILES: CSc1ccnc(C(=O)OC(=O)O)c1[C@@H](O)C1CCCCC1